## Heats of reaction, computed (gas phase, 298.15 K, ±3 kJ/mol)

reaction                                                                                                         heat of reaction (kJ/mol)
CC1CCCCC2OC12 + chlorine (ClCl) -> CC1CCCCC2OC12Cl + hydrogen chloride (Cl)                                      -137
CC1CCCCCC1 + chlorine (ClCl) -> ClCC1CCCCCC1 + hydrogen chloride (Cl)                                            -122
CC1CCCCCC1C(=O)Nc1cnnc2ccccc12 + chlorine (ClCl) -> CC1CCCCCC1C(=O)Nc1cnnc2cccc(Cl)c12 + hydrogen chloride (Cl)  -107